**Bond dissociation enthalpies of N#Cc1ccc2ccc(S)nc2c1 (computed, isolated molecules, 298.15 K, from a machine-learned potential, ±0.6 kcal/mol)**

| bond | radicals formed | bond dissociation enthalpy (kcal/mol) |
| --- | --- | --- |
| C-C | [C]#N + Sc1ccc2cc[c]cc2n1 | 133.0 |
| C-S | N#Cc1ccc2cc[c]nc2c1 + [SH] | 85.1 |
| C-H | N#Cc1[c]cc2ccc(S)nc2c1 + [H] | 115.1 |
| C-H | N#Cc1c[c]c2ccc(S)nc2c1 + [H] | 113.5 |
| C-H | N#Cc1ccc2[c]cc(S)nc2c1 + [H] | 113.0 |
| C-H | N#Cc1ccc2c[c]c(S)nc2c1 + [H] | 113.8 |
| S-H | N#Cc1ccc2ccc([S])nc2c1 + [H] | 87.9 |
| C-H | N#Cc1[c]c2nc(S)ccc2cc1 + [H] | 116.8 |